Reaction enthalpies from bond strengths (calculated, gas phase, 298.15 K, bond dissociation enthalpies in kcal/mol, machine-learned potential, ±0.6 kcal/mol)

CC(=O)NC1CCCCC1CO + chlorine, ClCl -> hydrogen chloride, Cl + CC(=O)NC1CCCCC1C(O)Cl: ΔH -29.6 kcal/mol
  broken: H-C in CC(=O)NC1CCCCC1CO 99.5, Cl-Cl in chlorine, ClCl 57.8
  formed: H-Cl in hydrogen chloride, Cl 103.0, C-Cl in CC(=O)NC1CCCCC1C(O)Cl 83.9

CC(=O)NC1CCCCC1OC(C)=O + chloromethane, CCl -> COC1CCCCC1NC(C)=O + acetyl chloride, CC(=O)Cl: ΔH 16.9 kcal/mol
  broken: O-C in CC(=O)NC1CCCCC1OC(C)=O 101.3, C-Cl in chloromethane, CCl 83.6
  formed: O-C in COC1CCCCC1NC(C)=O 83.8, C-Cl in acetyl chloride, CC(=O)Cl 84.2